**Computed bond dissociation enthalpies (gas phase, 298.15 K, ±0.03 eV)**

**C#CCNC(=O)c1cccc(C(C)(C)C)c1**

{"bond": "C-C", "radicals_formed": "C#CCNC(=O)c1cccc([C](C)C)c1 + [CH3] (methyl radical)", "bond_dissociation_enthalpy_ev": 3.297}
{"bond": "C-N", "radicals_formed": "C#C[CH2] + CC(C)(C)c1cccc(C([NH])=O)c1", "bond_dissociation_enthalpy_ev": 3.515}
{"bond": "C-H", "radicals_formed": "C#C[CH]NC(=O)c1cccc(C(C)(C)C)c1 + [H] (hydrogen atom)", "bond_dissociation_enthalpy_ev": 3.549}
{"bond": "C-N", "radicals_formed": "C#CC[NH] + CC(C)(C)c1cccc([C]=O)c1", "bond_dissociation_enthalpy_ev": 4.173}
{"bond": "C-C", "radicals_formed": "C#CCNC(=O)c1c[c]ccc1 + C[C](C)C (tert-butyl radical)", "bond_dissociation_enthalpy_ev": 4.290}
{"bond": "C-C", "radicals_formed": "C#CCN[C]=O + CC(C)(C)c1c[c]ccc1", "bond_dissociation_enthalpy_ev": 4.414}
{"bond": "C-H", "radicals_formed": "C#CCNC(=O)c1cccc(C([CH2])(C)C)c1 + [H] (hydrogen atom)", "bond_dissociation_enthalpy_ev": 4.435}
{"bond": "N-H", "radicals_formed": "C#CC[N]C(=O)c1cccc(C(C)(C)C)c1 + [H] (hydrogen atom)", "bond_dissociation_enthalpy_ev": 4.639}
{"bond": "C-H", "radicals_formed": "C#CCNC(=O)c1[c]c(C(C)(C)C)ccc1 + [H] (hydrogen atom)", "bond_dissociation_enthalpy_ev": 4.750}
{"bond": "C-H", "radicals_formed": "C#CCNC(=O)c1[c]ccc(C(C)(C)C)c1 + [H] (hydrogen atom)", "bond_dissociation_enthalpy_ev": 4.822}
{"bond": "C-H", "radicals_formed": "C#CCNC(=O)c1cc[c]c(C(C)(C)C)c1 + [H] (hydrogen atom)", "bond_dissociation_enthalpy_ev": 4.837}
{"bond": "C-H", "radicals_formed": "C#CCNC(=O)c1c[c]cc(C(C)(C)C)c1 + [H] (hydrogen atom)", "bond_dissociation_enthalpy_ev": 4.881}
{"bond": "C-C", "radicals_formed": "[C]#C + [CH2]NC(=O)c1cccc(C(C)(C)C)c1", "bond_dissociation_enthalpy_ev": 5.026}
{"bond": "C-H", "radicals_formed": "[C]#CCNC(=O)c1cccc(C(C)(C)C)c1 + [H] (hydrogen atom)", "bond_dissociation_enthalpy_ev": 5.792}

**C#CCNC(=O)c1cccc(C(C)=O)c1**

{"bond": "C-N", "radicals_formed": "C#C[CH2] + CC(=O)c1cccc(C([NH])=O)c1", "bond_dissociation_enthalpy_ev": 3.532}
{"bond": "C-H", "radicals_formed": "C#C[CH]NC(=O)c1cccc(C(C)=O)c1 + [H] (hydrogen atom)", "bond_dissociation_enthalpy_ev": 3.556}
{"bond": "C-C", "radicals_formed": "C#CCNC(=O)c1cccc([C]=O)c1 + [CH3] (methyl radical)", "bond_dissociation_enthalpy_ev": 3.710}
{"bond": "C-H", "radicals_formed": "C#CCNC(=O)c1cccc(C([CH2])=O)c1 + [H] (hydrogen atom)", "bond_dissociation_enthalpy_ev": 4.189}
{"bond": "C-N", "radicals_formed": "C#CC[NH] + CC(=O)c1cccc([C]=O)c1", "bond_dissociation_enthalpy_ev": 4.199}
{"bond": "C-C", "radicals_formed": "C#CCNC(=O)c1c[c]ccc1 + C[C]=O (acetyl radical)", "bond_dissociation_enthalpy_ev": 4.258}
{"bond": "C-C", "radicals_formed": "C#CCN[C]=O + CC(=O)c1c[c]ccc1", "bond_dissociation_enthalpy_ev": 4.416}
{"bond": "N-H", "radicals_formed": "C#CC[N]C(=O)c1cccc(C(C)=O)c1 + [H] (hydrogen atom)", "bond_dissociation_enthalpy_ev": 4.652}
{"bond": "C-H", "radicals_formed": "C#CCNC(=O)c1[c]c(C(C)=O)ccc1 + [H] (hydrogen atom)", "bond_dissociation_enthalpy_ev": 4.798}
{"bond": "C-H", "radicals_formed": "C#CCNC(=O)c1[c]ccc(C(C)=O)c1 + [H] (hydrogen atom)", "bond_dissociation_enthalpy_ev": 4.821}
{"bond": "C-H", "radicals_formed": "C#CCNC(=O)c1cc[c]c(C(C)=O)c1 + [H] (hydrogen atom)", "bond_dissociation_enthalpy_ev": 4.862}
{"bond": "C-H", "radicals_formed": "C#CCNC(=O)c1c[c]cc(C(C)=O)c1 + [H] (hydrogen atom)", "bond_dissociation_enthalpy_ev": 4.904}
{"bond": "C-C", "radicals_formed": "[C]#C + [CH2]NC(=O)c1cccc(C(C)=O)c1", "bond_dissociation_enthalpy_ev": 5.017}
{"bond": "C-H", "radicals_formed": "[C]#CCNC(=O)c1cccc(C(C)=O)c1 + [H] (hydrogen atom)", "bond_dissociation_enthalpy_ev": 5.801}

**C#CCNC(=O)c1cccc(C)c1**

{"bond": "C-N", "radicals_formed": "C#C[CH2] + Cc1cccc(C([NH])=O)c1", "bond_dissociation_enthalpy_ev": 3.517}
{"bond": "C-H", "radicals_formed": "C#C[CH]NC(=O)c1cccc(C)c1 + [H] (hydrogen atom)", "bond_dissociation_enthalpy_ev": 3.553}
{"bond": "C-H", "radicals_formed": "C#CCNC(=O)c1cccc([CH2])c1 + [H] (hydrogen atom)", "bond_dissociation_enthalpy_ev": 3.919}
{"bond": "C-N", "radicals_formed": "C#CC[NH] + Cc1cccc([C]=O)c1", "bond_dissociation_enthalpy_ev": 4.169}
{"bond": "C-C", "radicals_formed": "C#CCN[C]=O + Cc1c[c]ccc1", "bond_dissociation_enthalpy_ev": 4.407}
{"bond": "C-C", "radicals_formed": "C#CCNC(=O)c1c[c]ccc1 + [CH3] (methyl radical)", "bond_dissociation_enthalpy_ev": 4.492}
{"bond": "N-H", "radicals_formed": "C#CC[N]C(=O)c1cccc(C)c1 + [H] (hydrogen atom)", "bond_dissociation_enthalpy_ev": 4.641}
{"bond": "C-H", "radicals_formed": "C#CCNC(=O)c1[c]c(C)ccc1 + [H] (hydrogen atom)", "bond_dissociation_enthalpy_ev": 4.808}
{"bond": "C-H", "radicals_formed": "C#CCNC(=O)c1[c]ccc(C)c1 + [H] (hydrogen atom)", "bond_dissociation_enthalpy_ev": 4.824}
{"bond": "C-H", "radicals_formed": "C#CCNC(=O)c1c[c]cc(C)c1 + [H] (hydrogen atom)", "bond_dissociation_enthalpy_ev": 4.889}
{"bond": "C-H", "radicals_formed": "C#CCNC(=O)c1cc[c]c(C)c1 + [H] (hydrogen atom)", "bond_dissociation_enthalpy_ev": 4.889}
{"bond": "C-C", "radicals_formed": "[C]#C + [CH2]NC(=O)c1cccc(C)c1", "bond_dissociation_enthalpy_ev": 5.028}
{"bond": "C-H", "radicals_formed": "[C]#CCNC(=O)c1cccc(C)c1 + [H] (hydrogen atom)", "bond_dissociation_enthalpy_ev": 5.795}

**C#CCNC(=O)c1cccc(C=O)c1**

{"bond": "C-N", "radicals_formed": "C#C[CH2] + [NH]C(=O)c1cccc(C=O)c1", "bond_dissociation_enthalpy_ev": 3.540}
{"bond": "C-H", "radicals_formed": "C#C[CH]NC(=O)c1cccc(C=O)c1 + [H] (hydrogen atom)", "bond_dissociation_enthalpy_ev": 3.560}
{"bond": "C-H", "radicals_formed": "C#CCNC(=O)c1cccc([C]=O)c1 + [H] (hydrogen atom)", "bond_dissociation_enthalpy_ev": 3.957}
{"bond": "C-N", "radicals_formed": "C#CC[NH] + O=[C]c1cccc(C=O)c1", "bond_dissociation_enthalpy_ev": 4.210}
{"bond": "C-C", "radicals_formed": "C#CCNC(=O)c1c[c]ccc1 + [CH]=O (formyl radical)", "bond_dissociation_enthalpy_ev": 4.299}
{"bond": "C-C", "radicals_formed": "C#CCN[C]=O + O=Cc1c[c]ccc1", "bond_dissociation_enthalpy_ev": 4.409}
{"bond": "N-H", "radicals_formed": "C#CC[N]C(=O)c1cccc(C=O)c1 + [H] (hydrogen atom)", "bond_dissociation_enthalpy_ev": 4.661}
{"bond": "C-H", "radicals_formed": "C#CCNC(=O)c1[c]ccc(C=O)c1 + [H] (hydrogen atom)", "bond_dissociation_enthalpy_ev": 4.831}
{"bond": "C-H", "radicals_formed": "C#CCNC(=O)c1[c]c(C=O)ccc1 + [H] (hydrogen atom)", "bond_dissociation_enthalpy_ev": 4.862}
{"bond": "C-H", "radicals_formed": "C#CCNC(=O)c1c[c]cc(C=O)c1 + [H] (hydrogen atom)", "bond_dissociation_enthalpy_ev": 4.911}
{"bond": "C-H", "radicals_formed": "C#CCNC(=O)c1cc[c]c(C=O)c1 + [H] (hydrogen atom)", "bond_dissociation_enthalpy_ev": 4.927}
{"bond": "C-C", "radicals_formed": "[C]#C + [CH2]NC(=O)c1cccc(C=O)c1", "bond_dissociation_enthalpy_ev": 5.019}
{"bond": "C-H", "radicals_formed": "[C]#CCNC(=O)c1cccc(C=O)c1 + [H] (hydrogen atom)", "bond_dissociation_enthalpy_ev": 5.801}

**C#CCNC(=O)c1cccc(CC)c1**

{"bond": "C-C", "radicals_formed": "C#CCNC(=O)c1cccc([CH2])c1 + [CH3] (methyl radical)", "bond_dissociation_enthalpy_ev": 3.398}
{"bond": "C-N", "radicals_formed": "C#C[CH2] + CCc1cccc(C([NH])=O)c1", "bond_dissociation_enthalpy_ev": 3.516}
{"bond": "C-H", "radicals_formed": "C#C[CH]NC(=O)c1cccc(CC)c1 + [H] (hydrogen atom)", "bond_dissociation_enthalpy_ev": 3.550}
{"bond": "C-H", "radicals_formed": "C#CCNC(=O)c1cccc([CH]C)c1 + [H] (hydrogen atom)", "bond_dissociation_enthalpy_ev": 3.795}
{"bond": "C-N", "radicals_formed": "C#CC[NH] + CCc1cccc([C]=O)c1", "bond_dissociation_enthalpy_ev": 4.169}
{"bond": "C-C", "radicals_formed": "C#CCN[C]=O + CCc1c[c]ccc1", "bond_dissociation_enthalpy_ev": 4.408}
{"bond": "C-H", "radicals_formed": "C#CCNC(=O)c1cccc(C[CH2])c1 + [H] (hydrogen atom)", "bond_dissociation_enthalpy_ev": 4.420}
{"bond": "C-C", "radicals_formed": "C#CCNC(=O)c1c[c]ccc1 + [CH2]C (ethyl radical)", "bond_dissociation_enthalpy_ev": 4.450}
{"bond": "N-H", "radicals_formed": "C#CC[N]C(=O)c1cccc(CC)c1 + [H] (hydrogen atom)", "bond_dissociation_enthalpy_ev": 4.639}
{"bond": "C-H", "radicals_formed": "C#CCNC(=O)c1[c]c(CC)ccc1 + [H] (hydrogen atom)", "bond_dissociation_enthalpy_ev": 4.806}
{"bond": "C-H", "radicals_formed": "C#CCNC(=O)c1[c]ccc(CC)c1 + [H] (hydrogen atom)", "bond_dissociation_enthalpy_ev": 4.821}
{"bond": "C-H", "radicals_formed": "C#CCNC(=O)c1c[c]cc(CC)c1 + [H] (hydrogen atom)", "bond_dissociation_enthalpy_ev": 4.888}
{"bond": "C-H", "radicals_formed": "C#CCNC(=O)c1cc[c]c(CC)c1 + [H] (hydrogen atom)", "bond_dissociation_enthalpy_ev": 4.889}
{"bond": "C-C", "radicals_formed": "[C]#C + [CH2]NC(=O)c1cccc(CC)c1", "bond_dissociation_enthalpy_ev": 5.026}
{"bond": "C-H", "radicals_formed": "[C]#CCNC(=O)c1cccc(CC)c1 + [H] (hydrogen atom)", "bond_dissociation_enthalpy_ev": 5.793}

**C#CCNC(=O)c1cccc(Cl)c1**

{"bond": "C-N", "radicals_formed": "C#C[CH2] + [NH]C(=O)c1cccc(Cl)c1", "bond_dissociation_enthalpy_ev": 3.528}
{"bond": "C-H", "radicals_formed": "C#C[CH]NC(=O)c1cccc(Cl)c1 + [H] (hydrogen atom)", "bond_dissociation_enthalpy_ev": 3.563}
{"bond": "C-Cl", "radicals_formed": "C#CCNC(=O)c1c[c]ccc1 + [Cl] (chlorine atom)", "bond_dissociation_enthalpy_ev": 4.190}
{"bond": "C-N", "radicals_formed": "C#CC[NH] + O=[C]c1cccc(Cl)c1", "bond_dissociation_enthalpy_ev": 4.192}
{"bond": "C-C", "radicals_formed": "C#CCN[C]=O + Clc1c[c]ccc1", "bond_dissociation_enthalpy_ev": 4.390}
{"bond": "N-H", "radicals_formed": "C#CC[N]C(=O)c1cccc(Cl)c1 + [H] (hydrogen atom)", "bond_dissociation_enthalpy_ev": 4.656}
{"bond": "C-H", "radicals_formed": "C#CCNC(=O)c1[c]ccc(Cl)c1 + [H] (hydrogen atom)", "bond_dissociation_enthalpy_ev": 4.846}
{"bond": "C-H", "radicals_formed": "C#CCNC(=O)c1[c]c(Cl)ccc1 + [H] (hydrogen atom)", "bond_dissociation_enthalpy_ev": 4.888}
{"bond": "C-H", "radicals_formed": "C#CCNC(=O)c1c[c]cc(Cl)c1 + [H] (hydrogen atom)", "bond_dissociation_enthalpy_ev": 4.903}
{"bond": "C-H", "radicals_formed": "C#CCNC(=O)c1cc[c]c(Cl)c1 + [H] (hydrogen atom)", "bond_dissociation_enthalpy_ev": 4.973}
{"bond": "C-C", "radicals_formed": "[C]#C + [CH2]NC(=O)c1cccc(Cl)c1", "bond_dissociation_enthalpy_ev": 5.028}
{"bond": "C-H", "radicals_formed": "[C]#CCNC(=O)c1cccc(Cl)c1 + [H] (hydrogen atom)", "bond_dissociation_enthalpy_ev": 5.801}

**C#CCNC(=O)c1cccc(N(C)C)c1**

{"bond": "C-N", "radicals_formed": "C#CCNC(=O)c1cccc([N]C)c1 + [CH3] (methyl radical)", "bond_dissociation_enthalpy_ev": 3.060}
{"bond": "C-N", "radicals_formed": "C#C[CH2] + CN(C)c1cccc(C([NH])=O)c1", "bond_dissociation_enthalpy_ev": 3.517}
{"bond": "C-H", "radicals_formed": "C#C[CH]NC(=O)c1cccc(N(C)C)c1 + [H] (hydrogen atom)", "bond_dissociation_enthalpy_ev": 3.542}
{"bond": "C-H", "radicals_formed": "C#CCNC(=O)c1cccc(N([CH2])C)c1 + [H] (hydrogen atom)", "bond_dissociation_enthalpy_ev": 3.947}
{"bond": "C-N", "radicals_formed": "C#CCNC(=O)c1c[c]ccc1 + C[N]C", "bond_dissociation_enthalpy_ev": 4.140}
{"bond": "C-N", "radicals_formed": "C#CC[NH] + CN(C)c1cccc([C]=O)c1", "bond_dissociation_enthalpy_ev": 4.174}
{"bond": "C-C", "radicals_formed": "C#CCN[C]=O + CN(C)c1c[c]ccc1", "bond_dissociation_enthalpy_ev": 4.424}
{"bond": "N-H", "radicals_formed": "C#CC[N]C(=O)c1cccc(N(C)C)c1 + [H] (hydrogen atom)", "bond_dissociation_enthalpy_ev": 4.640}
{"bond": "C-H", "radicals_formed": "C#CCNC(=O)c1[c]c(N(C)C)ccc1 + [H] (hydrogen atom)", "bond_dissociation_enthalpy_ev": 4.785}
{"bond": "C-H", "radicals_formed": "C#CCNC(=O)c1cc[c]c(N(C)C)c1 + [H] (hydrogen atom)", "bond_dissociation_enthalpy_ev": 4.833}
{"bond": "C-H", "radicals_formed": "C#CCNC(=O)c1[c]ccc(N(C)C)c1 + [H] (hydrogen atom)", "bond_dissociation_enthalpy_ev": 4.857}
{"bond": "C-H", "radicals_formed": "C#CCNC(=O)c1c[c]cc(N(C)C)c1 + [H] (hydrogen atom)", "bond_dissociation_enthalpy_ev": 4.873}
{"bond": "C-C", "radicals_formed": "[C]#C + [CH2]NC(=O)c1cccc(N(C)C)c1", "bond_dissociation_enthalpy_ev": 5.022}
{"bond": "C-H", "radicals_formed": "[C]#CCNC(=O)c1cccc(N(C)C)c1 + [H] (hydrogen atom)", "bond_dissociation_enthalpy_ev": 5.790}

**C#CCNC(=O)c1cccc(N)c1**

{"bond": "C-N", "radicals_formed": "C#C[CH2] + [NH]C(=O)c1cccc(N)c1", "bond_dissociation_enthalpy_ev": 3.525}
{"bond": "C-H", "radicals_formed": "C#C[CH]NC(=O)c1cccc(N)c1 + [H] (hydrogen atom)", "bond_dissociation_enthalpy_ev": 3.548}
{"bond": "N-H", "radicals_formed": "C#CCNC(=O)c1cccc([NH])c1 + [H] (hydrogen atom)", "bond_dissociation_enthalpy_ev": 3.978}
{"bond": "C-N", "radicals_formed": "C#CC[NH] + Nc1cccc([C]=O)c1", "bond_dissociation_enthalpy_ev": 4.179}
{"bond": "C-C", "radicals_formed": "C#CCN[C]=O + Nc1c[c]ccc1", "bond_dissociation_enthalpy_ev": 4.423}
{"bond": "C-N", "radicals_formed": "C#CCNC(=O)c1c[c]ccc1 + [NH2] (amino radical)", "bond_dissociation_enthalpy_ev": 4.549}
{"bond": "N-H", "radicals_formed": "C#CC[N]C(=O)c1cccc(N)c1 + [H] (hydrogen atom)", "bond_dissociation_enthalpy_ev": 4.645}
{"bond": "C-H", "radicals_formed": "C#CCNC(=O)c1[c]ccc(N)c1 + [H] (hydrogen atom)", "bond_dissociation_enthalpy_ev": 4.860}
{"bond": "C-H", "radicals_formed": "C#CCNC(=O)c1[c]c(N)ccc1 + [H] (hydrogen atom)", "bond_dissociation_enthalpy_ev": 4.871}
{"bond": "C-H", "radicals_formed": "C#CCNC(=O)c1c[c]cc(N)c1 + [H] (hydrogen atom)", "bond_dissociation_enthalpy_ev": 4.887}
{"bond": "C-H", "radicals_formed": "C#CCNC(=O)c1cc[c]c(N)c1 + [H] (hydrogen atom)", "bond_dissociation_enthalpy_ev": 4.918}
{"bond": "C-C", "radicals_formed": "[C]#C + [CH2]NC(=O)c1cccc(N)c1", "bond_dissociation_enthalpy_ev": 5.023}
{"bond": "C-H", "radicals_formed": "[C]#CCNC(=O)c1cccc(N)c1 + [H] (hydrogen atom)", "bond_dissociation_enthalpy_ev": 5.794}